**Computed geometry and vibrations (gas phase, Å, at the energy minimum)**

C=C(C)[C@H]1CC[C@@H](c2ccc(Cl)cc2)C1=O, C14H15ClO

Harmonic vibrations (cm^-1): 24, 32, 52, 75, 124, 157, 176, 197, 215, 248, 304, 326, 342, 369, 415, 424, 444, 463, 510, 525, 574, 612, 644, 660, 708, 711, 734, 782, 834, 842, 842, 888, 907, 914, 940, 961, 973, 983, 997, 1016, 1036, 1070, 1081, 1085, 1120, 1121, 1146, 1176, 1199, 1201, 1208, 1252, 1257, 1288, 1298, 1319, 1335, 1342, 1364, 1367, 1417, 1440, 1449, 1486, 1498, 1503, 1513, 1533, 1621, 1648, 1696, 1792, 3024, 3033, 3049, 3067, 3068, 3101, 3112, 3121, 3133, 3154, 3165, 3180, 3210, 3213, 3241
Zero-point energy: 159.7 kcal/mol
Entropy at 298.15 K (vibrations below 60 cm^-1 counted as 60): 508.3 J/(mol K)
Rotational constants (GHz): 1.010, 0.236, 0.221

31
C=C(C)[C@H]1CC[C@@H](c2ccc(Cl)cc2)C1=O
Cl 4.0878 1.5995 -3.7517
C -1.7496 -2.3603 -0.0852
O -1.4219 1.7812 0.1227
H 1.8663 -0.1250 -3.3818
H 0.4052 -0.5041 -1.4241
C 1.4195 0.9215 -0.1722
C 3.2824 2.0663 -1.2176
H -0.9369 -2.8081 0.4668
H 1.4673 -0.8365 2.3182
H 0.7763 1.4031 1.7956
H -3.6863 -1.2131 -1.3805
H -2.1603 -2.9328 -0.9053
H 0.7878 -1.4654 0.8235
C 0.5450 0.6649 1.0202
C 1.2143 0.2138 -1.3583
H 4.0856 2.7865 -1.1744
C -0.7278 -0.9541 2.2951
C 2.0284 0.4189 -2.4630
H -2.6018 0.1162 1.8816
C -2.2617 -1.1660 0.2232
H -4.2681 -0.4405 0.1019
H 2.6212 2.4148 0.7872
C -0.9506 0.8569 0.7337
C 3.0619 1.3440 -2.3796
C -3.4018 -0.5720 -0.5491
H -0.9477 -2.0014 2.4917
H -0.7437 -0.4293 3.2519
C 2.4546 1.8499 -0.1204
C -1.7420 -0.3029 1.3562
H -3.1388 0.4149 -0.9293
C 0.6354 -0.7412 1.6232

C=C[C@H](CC(=O)O)C[C@@H](C=C)C1CCC1, C13H20O2

Harmonic vibrations (cm^-1): 22, 38, 50, 64, 80, 84, 104, 114, 144, 171, 179, 238, 262, 284, 329, 385, 396, 443, 453, 488, 525, 572, 624, 645, 668, 684, 702, 786, 805, 837, 858, 902, 911, 933, 936, 938, 938, 962, 990, 1004, 1020, 1023, 1042, 1050, 1066, 1095, 1129, 1136, 1144, 1174, 1195, 1206, 1218, 1237, 1255, 1259, 1262, 1272, 1286, 1295, 1307, 1314, 1326, 1329, 1348, 1365, 1390, 1402, 1423, 1458, 1461, 1465, 1481, 1490, 1495, 1516, 1689, 1690, 1816, 3010, 3016, 3032, 3039, 3047, 3051, 3055, 3065, 3068, 3099, 3111, 3118, 3125, 3132, 3140, 3151, 3164, 3232, 3239, 3768
Zero-point energy: 192.0 kcal/mol
Entropy at 298.15 K (vibrations below 60 cm^-1 counted as 60): 546.8 J/(mol K)
Rotational constants (GHz): 0.884, 0.303, 0.270

35
C=C[C@H](CC(=O)O)C[C@@H](C=C)C1CCC1
H -2.3224 1.0891 1.7562
C -0.5590 0.5860 -0.3107
H -2.6319 2.4404 -2.0524
H -0.2245 -0.3572 -3.4410
H -3.1255 0.0676 -3.7337
C 2.8318 -0.7906 1.0780
H -1.6773 2.7683 2.1774
C -1.0736 -0.1456 -2.7946
H 3.2217 -0.7882 -1.0059
C 0.8624 0.0152 -0.2855
C -0.9306 0.9725 -1.7348
C -2.2664 0.6365 -3.3869
H 1.3178 0.5128 1.7493
H -1.4049 -1.0739 -2.3253
H 0.6086 -2.3911 1.1730
C 0.8694 -1.7231 3.1713
H -1.9408 1.3072 -4.1804
H 3.2666 -0.9756 2.0536
H -3.0749 0.8682 -1.3638
H 0.5842 -2.9724 4.5266
C 3.5901 -0.9621 -0.0047
O 0.3562 -2.8994 3.5911
C -1.6124 1.8831 1.5613
H 4.6177 -1.2819 0.0901
C -2.3883 1.3809 -2.0392
H -0.5231 -1.1717 1.7246
C 0.5313 -1.4570 1.7311
H 0.0012 2.5825 0.4305
H 0.9006 -0.8566 -0.9457
H -0.2442 1.7433 -2.0975
C -0.6981 1.7674 0.5993
O 1.4886 -0.9949 3.9019
C 1.3888 -0.3616 1.0958
H -1.2734 -0.1804 0.0093
H 1.5344 0.7620 -0.7185

NNc1cc(O)c(CO)c2sccc12, C9H10N2O2S

Harmonic vibrations (cm^-1): 66, 84, 110, 145, 179, 192, 205, 245, 310, 313, 339, 362, 376, 403, 452, 459, 503, 541, 578, 628, 658, 667, 677, 691, 706, 760, 776, 836, 851, 887, 904, 916, 970, 1026, 1056, 1111, 1144, 1180, 1218, 1222, 1246, 1271, 1320, 1333, 1349, 1365, 1416, 1441, 1474, 1483, 1517, 1529, 1556, 1648, 1651, 1694, 3005, 3059, 3211, 3214, 3253, 3446, 3560, 3608, 3669, 3848
Zero-point energy: 117.1 kcal/mol
Entropy at 298.15 K (vibrations below 60 cm^-1 counted as 60): 463.8 J/(mol K)
Rotational constants (GHz): 0.737, 0.597, 0.334

24
NNc1cc(O)c(CO)c2sccc12
C -0.0582 -0.1441 1.1835
S -0.3984 -0.5819 2.8283
H 2.2787 2.3598 -0.4459
H -1.9032 -2.4930 3.0690
O 1.6736 2.0592 -1.1397
H 3.1255 2.7899 1.8978
C 0.7762 0.9046 0.7675
H -0.6102 -1.4057 -3.8309
H 1.4517 1.3537 2.7390
H -1.6192 -0.2057 -3.3637
C -0.7485 -0.9795 0.2952
H -2.1101 -2.7401 0.4907
C 0.9005 1.0788 -0.6046
C -0.6081 -0.7568 -1.0949
H -2.1187 -1.9938 -1.6116
C -1.5237 -1.9754 0.9774
C -1.4284 -1.8746 2.3265
N -1.4584 -1.2078 -3.3178
H 0.3849 0.4557 -2.5729
C 1.4248 1.8249 1.7544
N -1.2671 -1.6064 -1.9802
O 2.7595 2.1185 1.3192
H 0.8563 2.7567 1.8374
C 0.2205 0.2629 -1.5238